Computed bonds broken and formed (gas phase, 298.15 K, bond dissociation enthalpies in kcal/mol, ±0.5 kcal/mol):

C#Cc1csc(CC)n1 + bromine, BrBr → C#Cc1csc(CCBr)n1 + hydrogen bromide, Br; broken C-H in C#Cc1csc(CC)n1 101.7, Br-Br in bromine, BrBr 46.0; formed C-Br in C#Cc1csc(CCBr)n1 71.1, H-Br in hydrogen bromide, Br 87.2; ΔH 147.7 - 158.3 = -10.6 kcal/mol

C#Cc1csc(N)n1 + hydrogen fluoride, F → NF + C#Cc1cscn1; broken N-C in C#Cc1csc(N)n1 106.1, F-H in hydrogen fluoride, F 136.3; formed N-F in NF 69.7, C-H in C#Cc1cscn1 111.8; ΔH 242.4 - 181.5 = 60.9 kcal/mol